Geometry (computed, isolated molecules, Å, at the energy minimum)

13
C5H4ClNOS
O 2.1573 -0.1058 1.2797
C -1.0558 0.0304 -0.6000
C 0.2226 0.2829 -0.0063
C -1.5201 1.0609 -1.3628
C 1.0937 -0.5475 0.8821
H -2.4490 1.1036 -1.9038
H 1.2450 -2.3333 1.8091
C 0.6710 1.5285 -0.3616
Cl -1.9938 -1.4097 -0.4168
S -0.4110 2.3585 -1.3733
N 0.6566 -1.7843 1.2102
H -0.2224 -2.1462 0.8942
H 1.6061 1.9621 -0.0507
SMILES: NC(=O)c1cscc1Cl

22
C8H11N3
H -0.1655 0.4547 2.7029
C 1.9427 0.6651 -2.7814
C -0.1600 0.3241 1.6309
H 0.9571 1.0007 -3.0648
H 1.2481 -1.4228 -2.6854
H 1.9629 0.4840 1.3373
C 0.8791 0.1360 -0.4968
C 2.0711 0.1411 -1.3716
C -1.3658 0.1195 0.9507
C -2.6873 0.1289 1.6688
H 3.0044 0.3327 -0.8617
C 0.9920 0.3326 0.8861
H -3.4383 -0.2553 0.9755
H -3.4337 -0.4574 3.4774
H -2.9519 1.1629 1.8984
H 2.7744 1.2280 -3.1761
N -0.2974 -0.0683 -1.0853
N -1.4178 -0.0812 -0.3623
H 3.0712 -1.2469 -2.7899
C 2.1185 -0.7990 -2.5526
H -2.5131 -1.5867 2.7628
N -2.5907 -0.5929 2.9369
SMILES: NCc1ccc(C2CC2)nn1

25
C9H13NO2
H -0.4427 -0.1610 2.5706
C -0.5816 0.7638 0.6349
H 1.4546 -0.7616 1.5609
C -1.0906 -0.1831 1.6948
C 0.7268 0.6691 0.1324
N -1.4559 1.6920 0.2295
C -2.1014 -1.7570 0.2830
H -3.0962 -1.5059 0.6605
C 1.6931 -0.3990 0.5615
H -2.0652 -2.8133 0.0320
H 2.4353 -2.3219 -0.0456
H 2.1184 1.5841 -1.2160
C 1.1108 1.6088 -0.8220
C 0.2070 2.5716 -1.2500
O 2.0890 -1.2453 -1.7064
H 2.6997 0.0207 0.5852
H -1.9135 -1.1648 -0.6169
H 1.3807 -0.7278 -2.0948
O -1.1162 -1.5333 1.2710
H -1.8002 3.3044 -0.9971
C -1.0638 2.5710 -0.6956
H -2.0896 0.1512 1.9852
C 1.6993 -1.5972 -0.3876
H 0.4824 3.3101 -1.9885
H 0.7196 -2.0756 -0.3809
SMILES: COCc1ncccc1CCO

38
C18H16O3S
C -1.6403 3.4717 -0.2434
C -2.9586 4.3225 -2.1377
C 3.4281 -4.8705 -0.7171
H 1.6321 -5.8861 0.7982
S 3.1117 -3.0860 -0.7003
C 0.6698 -1.9654 -0.6084
H -3.5225 5.1337 -2.5792
H 1.3617 -2.2654 1.8290
C -0.7694 1.0943 -0.3796
C -1.0711 3.7207 1.0332
H -3.1189 6.5336 -0.6760
H 0.9528 -4.0308 -0.6021
H -0.8000 5.0989 2.6238
H 3.1850 -3.7259 2.2242
H 2.7487 -6.3035 2.0992
O 3.6431 -5.4891 0.5153
C -2.3842 4.5174 -0.8587
C 1.3796 -3.1444 -0.1270
C -2.0691 2.0952 -2.2138
C 2.2234 -4.2166 2.0774
H 0.2148 -3.5673 1.6009
C 0.1065 -0.9538 -0.9280
C -2.5468 5.7549 -0.1892
H 1.8297 -4.4402 3.0707
O -0.5160 0.1241 -1.3549
H 2.5939 -5.3430 -1.2476
C 1.2436 -3.2597 1.3982
C -1.4997 2.2401 -0.9650
H -3.2443 2.9929 -3.7806
C -2.8052 3.1372 -2.8045
O -0.4151 0.9327 0.7492
H -1.9527 1.1629 -2.7429
H 4.3411 -4.9972 -1.2934
C -1.9906 5.9624 1.0442
C -1.2443 4.9333 1.6525
H -0.5034 2.9458 1.5184
C 2.5050 -5.5385 1.3655
H -2.1182 6.9090 1.5494
SMILES: O=C(OC#C[C@@H]1CCCOCS1)c1cccc2ccccc12